**Bond lengths and angles (computed, gas phase, atoms numbered as in the SMILES, hydrogens last)**

C=CC[C@@H](SC)c1ccccc1:

| bond | length (Å) |
| --- | --- |
| C1=C2 | 1.332 |
| C2-C3 | 1.497 |
| C3-C4 | 1.535 |
| C4-S5 | 1.818 |
| S5-C6 | 1.799 |
| C4-C7 | 1.507 |
| C7:C8 | 1.392 |
| C8:C9 | 1.393 |
| C9:C10 | 1.388 |
| C10:C11 | 1.393 |
| C11:C12 | 1.388 |
| C12:C7 | 1.396 |
| C1-H13 | 1.080 |
| C1-H14 | 1.082 |
| C2-H15 | 1.085 |
| C3-H16 | 1.091 |
| C3-H17 | 1.093 |
| C4-H18 | 1.092 |
| C6-H19 | 1.087 |
| C6-H20 | 1.088 |
| C6-H21 | 1.088 |
| C8-H22 | 1.083 |
| C9-H23 | 1.081 |
| C10-H24 | 1.081 |
| C11-H25 | 1.081 |
| C12-H26 | 1.082 |

| angle | value (degrees) |
| --- | --- |
| C1-C2-C3 | 124.0 |
| C2-C3-C4 | 111.9 |
| C3-C4-S5 | 107.0 |
| C3-C4-C7 | 112.8 |
| S5-C4-C7 | 112.4 |
| C4-S5-C6 | 99.6 |
| C4-C7-C8 | 120.1 |
| C4-C7-C12 | 121.1 |
| C8-C7-C12 | 118.8 |
| C7-C8-C9 | 120.8 |
| C8-C9-C10 | 120.0 |
| C9-C10-C11 | 119.6 |
| C10-C11-C12 | 120.3 |
| C11-C12-C7 | 120.5 |

c1cc2nccc(CCCC3NCCN3)c2nn1:

| bond | length (Å) |
| --- | --- |
| C1:C2 | 1.370 |
| C2:C3 | 1.402 |
| C3:N4 | 1.363 |
| N4:C5 | 1.312 |
| C5:C6 | 1.416 |
| C6:C7 | 1.371 |
| C7-C8 | 1.500 |
| C8-C9 | 1.538 |
| C9-C10 | 1.525 |
| C10-C11 | 1.515 |
| C11-N12 | 1.471 |
| N12-C13 | 1.474 |
| C13-C14 | 1.546 |
| C14-N15 | 1.467 |
| C7:C16 | 1.427 |
| C16:N17 | 1.361 |
| N17:N18 | 1.302 |
| N18:C1 | 1.359 |
| C16:C3 | 1.412 |
| N15-C11 | 1.453 |
| C1-H19 | 1.080 |
| C2-H20 | 1.080 |
| C5-H21 | 1.084 |
| C6-H22 | 1.082 |
| C8-H23 | 1.088 |
| C8-H24 | 1.091 |
| C9-H25 | 1.092 |
| C9-H26 | 1.091 |
| C10-H27 | 1.090 |
| C10-H28 | 1.093 |
| C11-H29 | 1.096 |
| N12-H30 | 1.013 |
| C13-H31 | 1.090 |
| C13-H32 | 1.092 |
| C14-H33 | 1.087 |
| C14-H34 | 1.090 |
| N15-H35 | 1.016 |

| angle | value (degrees) |
| --- | --- |
| C2-C1-N18 | 123.7 |
| C1-C2-C3 | 117.6 |
| C2-C3-N4 | 120.1 |
| C2-C3-C16 | 116.3 |
| N4-C3-C16 | 123.6 |
| C3-N4-C5 | 115.8 |
| N4-C5-C6 | 124.8 |
| C5-C6-C7 | 120.7 |
| C6-C7-C8 | 121.9 |
| C6-C7-C16 | 115.8 |
| C8-C7-C16 | 122.2 |
| C7-C8-C9 | 112.8 |
| C8-C9-C10 | 114.5 |
| C9-C10-C11 | 113.5 |

N#Cc1ccc([C@@H](O)[C@@H](O)CN)cc1:

| bond | length (Å) |
| --- | --- |
| N1#C2 | 1.158 |
| C2-C3 | 1.434 |
| C3:C4 | 1.397 |
| C4:C5 | 1.386 |
| C5:C6 | 1.396 |
| C6-C7 | 1.504 |
| C7-O8 | 1.410 |
| C7-C9 | 1.530 |
| C9-O10 | 1.415 |
| C9-C11 | 1.523 |
| C11-N12 | 1.465 |
| C6:C13 | 1.393 |
| C13:C14 | 1.388 |
| C14:C3 | 1.395 |
| C4-H15 | 1.080 |
| C5-H16 | 1.082 |
| C7-H17 | 1.096 |
| O8-H18 | 0.964 |
| C9-H19 | 1.098 |
| O10-H20 | 0.969 |
| C11-H21 | 1.089 |
| C11-H22 | 1.092 |
| N12-H23 | 1.009 |
| N12-H24 | 1.011 |
| C13-H25 | 1.079 |
| C14-H26 | 1.080 |

| angle | value (degrees) |
| --- | --- |
| N1-C2-C3 | 179.7 |
| C2-C3-C4 | 119.8 |
| C2-C3-C14 | 120.1 |
| C4-C3-C14 | 120.1 |
| C3-C4-C5 | 119.5 |
| C4-C5-C6 | 120.8 |
| C5-C6-C7 | 119.3 |
| C5-C6-C13 | 119.4 |
| C7-C6-C13 | 121.3 |
| C6-C7-O8 | 109.7 |
| C6-C7-C9 | 111.7 |
| O8-C7-C9 | 109.9 |
| C7-C9-O10 | 105.8 |
| C7-C9-C11 | 113.5 |

N#Cc1ccc([C@@H](O)[C@H](O)CN)cc1:

| bond | length (Å) |
| --- | --- |
| N1#C2 | 1.158 |
| C2-C3 | 1.434 |
| C3:C4 | 1.397 |
| C4:C5 | 1.385 |
| C5:C6 | 1.395 |
| C6-C7 | 1.507 |
| C7-O8 | 1.414 |
| C7-C9 | 1.538 |
| C9-O10 | 1.415 |
| C9-C11 | 1.523 |
| C11-N12 | 1.469 |
| C6:C13 | 1.391 |
| C13:C14 | 1.389 |
| C14:C3 | 1.394 |
| C4-H15 | 1.080 |
| C5-H16 | 1.083 |
| C7-H17 | 1.097 |
| O8-H18 | 0.974 |
| C9-H19 | 1.092 |
| O10-H20 | 0.964 |
| C11-H21 | 1.091 |
| C11-H22 | 1.093 |
| N12-H23 | 1.010 |
| N12-H24 | 1.012 |
| C13-H25 | 1.079 |
| C14-H26 | 1.080 |

| angle | value (degrees) |
| --- | --- |
| N1-C2-C3 | 179.9 |
| C2-C3-C4 | 119.8 |
| C2-C3-C14 | 120.1 |
| C4-C3-C14 | 120.1 |
| C3-C4-C5 | 119.5 |
| C4-C5-C6 | 120.9 |
| C5-C6-C7 | 119.2 |
| C5-C6-C13 | 119.3 |
| C7-C6-C13 | 121.5 |
| C6-C7-O8 | 109.1 |
| C6-C7-C9 | 111.7 |
| O8-C7-C9 | 109.4 |
| C7-C9-O10 | 110.0 |
| C7-C9-C11 | 111.9 |

CC(=O)[C@@H](C)c1[nH]nc(CCN)c1OC(N)=O:

| bond | length (Å) |
| --- | --- |
| C1-C2 | 1.497 |
| C2=O3 | 1.213 |
| C2-C4 | 1.530 |
| C4-C5 | 1.530 |
| C4-C6 | 1.493 |
| C6:N7 | 1.351 |
| N7:N8 | 1.346 |
| N8:C9 | 1.332 |
| C9-C10 | 1.490 |
| C10-C11 | 1.534 |
| C11-N12 | 1.456 |
| C9:C13 | 1.406 |
| C13-O14 | 1.382 |
| O14-C15 | 1.362 |
| C15-N16 | 1.352 |
| C15=O17 | 1.205 |
| C13:C6 | 1.377 |
| C1-H18 | 1.091 |
| C1-H19 | 1.085 |
| C1-H20 | 1.091 |
| C4-H21 | 1.090 |
| C5-H22 | 1.090 |
| C5-H23 | 1.088 |
| C5-H24 | 1.088 |
| N7-H25 | 1.006 |
| C10-H26 | 1.092 |
| C10-H27 | 1.090 |
| C11-H28 | 1.091 |
| C11-H29 | 1.090 |
| N12-H30 | 1.013 |
| N12-H31 | 1.012 |
| N16-H32 | 1.001 |
| N16-H33 | 1.001 |

| angle | value (degrees) |
| --- | --- |
| C1-C2-O3 | 123.3 |
| C1-C2-C4 | 117.1 |
| O3-C2-C4 | 119.6 |
| C2-C4-C5 | 110.2 |
| C2-C4-C6 | 107.8 |
| C5-C4-C6 | 112.2 |
| C4-C6-N7 | 123.6 |
| C4-C6-C13 | 132.0 |
| N7-C6-C13 | 104.4 |
| C6-N7-N8 | 113.7 |
| N7-N8-C9 | 105.2 |
| N8-C9-C10 | 121.6 |
| N8-C9-C13 | 109.6 |
| C10-C9-C13 | 128.7 |

C#Cc1cccc(OCC=C)c1:

| bond | length (Å) |
| --- | --- |
| C1#C2 | 1.207 |
| C2-C3 | 1.431 |
| C3:C4 | 1.393 |
| C4:C5 | 1.392 |
| C5:C6 | 1.384 |
| C6:C7 | 1.397 |
| C7-O8 | 1.359 |
| O8-C9 | 1.413 |
| C9-C10 | 1.492 |
| C10=C11 | 1.330 |
| C7:C12 | 1.389 |
| C12:C3 | 1.403 |
| C1-H13 | 1.061 |
| C4-H14 | 1.080 |
| C5-H15 | 1.081 |
| C6-H16 | 1.080 |
| C9-H17 | 1.095 |
| C9-H18 | 1.095 |
| C10-H19 | 1.084 |
| C11-H20 | 1.080 |
| C11-H21 | 1.079 |
| C12-H22 | 1.078 |

| angle | value (degrees) |
| --- | --- |
| C1-C2-C3 | 179.9 |
| C2-C3-C4 | 120.3 |
| C2-C3-C12 | 119.3 |
| C4-C3-C12 | 120.4 |
| C3-C4-C5 | 119.3 |
| C4-C5-C6 | 120.7 |
| C5-C6-C7 | 119.9 |
| C6-C7-O8 | 115.6 |
| C6-C7-C12 | 120.1 |
| O8-C7-C12 | 124.3 |
| C7-O8-C9 | 117.2 |
| O8-C9-C10 | 109.6 |
| C9-C10-C11 | 125.1 |
| C7-C12-C3 | 119.5 |